## Reaction thermochemistry, calculated (gas phase, 298.15 K, ±0.6 kcal/mol)

{"reaction": "O=Cc1cc(Br)n[nH]1 + methylamine (CN) → CN=Cc1cc(Br)n[nH]1 + water (O)", "type": "imine formation with methylamine", "reaction_enthalpy_kcal_per_mol": -7.2, "delta_g_kcal_per_mol": -6.0}